One bond to hydrogen stretched or pressed: computed positions (Å) and forces (eV/Å, ±0.009); atoms in the order of the SMILES, hydrogens last

| molecule | bond | relaxed length (Å) | length (Å) | force on H, away from its neighbour (eV/Å) | energy above the relaxed shape (eV) |
| --- | --- | --- | --- | --- | --- |
| CS[C@@H]1C[C@@H]1[Si](C)(C)C | C9–H24 | 1.089 | 1.199 | -2.684 | 0.164 |
| CCCC(=N)OCCCO | C3–H16 | 1.092 | 1.311 | -3.900 | 0.525 |

CS[C@@H]1C[C@@H]1[Si](C)(C)C

atom x y z Fx Fy Fz
C1 1.398 1.869 -2.834 -0.010 -0.010 0.004
S2 0.791 1.820 -1.138 0.024 0.029 -0.006
C3 1.680 0.398 -0.560 -0.005 0.002 0.003
C4 1.300 -0.969 -1.040 0.001 -0.013 -0.006
C5 0.999 -0.566 0.389 -0.027 0.014 -0.003
Si6 -0.750 -0.409 1.037 0.041 0.069 -0.046
C7 -0.943 1.183 1.994 0.000 0.002 -0.015
C8 -1.009 -1.857 2.192 -0.002 -0.010 -0.007
C9 -2.007 -0.503 -0.340 0.239 1.850 -1.530
H10 0.889 2.687 -3.337 0.004 -0.002 0.002
H11 2.470 2.049 -2.856 0.010 0.005 0.000
H12 1.171 0.934 -3.344 -0.005 0.007 -0.001
H13 2.733 0.574 -0.380 -0.006 -0.005 -0.005
H14 2.096 -1.677 -1.221 0.005 -0.003 0.004
H15 0.463 -1.032 -1.722 -0.006 0.002 -0.003
H16 1.688 -0.982 1.116 0.015 -0.004 0.012
H17 -0.211 1.245 2.801 0.009 -0.002 0.006
H18 -0.806 2.052 1.350 -0.002 -0.010 0.003
H19 -1.936 1.245 2.440 -0.012 0.004 0.006
H20 -2.007 -1.831 2.632 -0.014 -0.005 0.003
H21 -0.286 -1.843 3.010 0.001 0.004 -0.005
H22 -0.900 -2.807 1.666 0.001 0.004 0.002
H23 -3.016 -0.469 0.075 0.002 0.072 -0.060
H24 -1.885 0.409 -1.109 -0.274 -2.044 1.718
H25 -1.910 -1.436 -0.897 0.006 0.045 -0.077

CCCC(=N)OCCCO

atom x y z Fx Fy Fz
C1 1.290 2.792 2.000 -0.030 0.014 -0.018
C2 0.599 1.714 1.178 0.203 -0.134 0.155
C3 1.601 0.924 0.335 2.153 -1.408 2.022
C4 0.928 -0.140 -0.480 0.139 -0.158 0.243
N5 0.729 -0.135 -1.739 0.014 0.065 -0.018
O6 0.505 -1.139 0.306 -0.021 -0.010 -0.039
C7 -0.133 -2.274 -0.311 0.000 0.010 -0.004
C8 -1.643 -2.168 -0.252 -0.032 -0.037 -0.013
C9 -2.217 -1.014 -1.060 0.001 0.007 -0.001
O10 -1.877 -1.094 -2.427 -0.014 -0.004 0.006
H11 1.820 3.493 1.355 0.006 0.006 0.001
H12 2.016 2.353 2.684 0.003 -0.018 -0.002
H13 0.571 3.358 2.590 -0.013 0.010 0.004
H14 0.066 1.024 1.833 -0.006 0.009 -0.011
H15 -0.144 2.165 0.518 0.015 -0.007 -0.052
H16 2.480 0.354 1.123 -2.593 1.692 -2.371
H17 2.135 1.597 -0.335 0.140 -0.067 0.096
H18 1.137 0.697 -2.148 0.008 -0.005 -0.014
H19 0.209 -3.128 0.268 0.001 0.005 -0.002
H20 0.219 -2.368 -1.336 -0.002 0.000 0.006
H21 -1.958 -2.078 0.790 0.002 0.010 0.006
H22 -2.049 -3.105 -0.642 0.013 0.021 0.011
H23 -3.304 -1.038 -0.999 0.008 -0.004 -0.005
H24 -1.887 -0.060 -0.633 -0.001 0.001 0.001
H25 -0.947 -0.826 -2.483 0.009 0.005 -0.003